**Isomers (calculated, gas phase, 298.15 K)**

C7H11NO2 (±0.2 kcal/mol)

isomer	ΔH relative to the lowest isomer listed (kcal/mol)
CC(=O)C[N@@]1C[C@@H]1[C@H]1CO1	0.3
CC(=O)C[N@@]1C[C@H]1[C@@H]1CO1	3.0
CC(=O)C[N@@]1C[C@H]1[C@H]1CO1	2.2
CC(=O)C[N@@]1C[C@@H]1[C@@H]1CO1	0.0

C10H10N2O2S (±0.2 kcal/mol)

isomer	ΔH relative to the lowest isomer listed (kcal/mol)
C[S@@](=O)C[C@@H](N=O)c1ccc(C#N)cc1	0.0
C[S@@](=O)C[C@H](N=O)c1ccc(C#N)cc1	0.8

C7H13BrN2 (±0.2 kcal/mol)

isomer	ΔH relative to the lowest isomer listed (kcal/mol)
C=C[C@@H](Br)N/C=C\N(C)C	0.0
C=C[C@@H](Br)N/C=C/N(C)C	0.2

C10H10N2O2 (±0.6 kcal/mol)

isomer	ΔH relative to the lowest isomer listed (kcal/mol)
CC(=O)NC(=C=O)Cc1ccncc1	40.3
[N-]=[N+]=CCC(=O)OCc1ccccc1	59.4
CC(=O)ONCc1ccc(C#N)cc1	53.5
N#Cc1ccc(COC(=N)CO)cc1	38.6
CC(=O)Nc1cc2ccc(N)cc2o1	13.8
CO[C@@H](C#N)NC(=O)c1ccccc1	34.3
C=Cc1cc(C=C)nc(C(=O)OC)n1	47.0
NCc1cccc2cc(C(=O)O)[nH]c12	0.0

C6H11N5O (±0.5 kcal/mol)

isomer	ΔH relative to the lowest isomer listed (kcal/mol)
CC(=O)NCN(C)c1nc[nH]n1	9.4
C1CNC[C@@H](Oc2nnn[nH]2)C1	50.4
CC(=O)Cn1nncc1C(N)N	37.0
CN(C)c1cnc(N)n1C(N)=O	0.0
CCOc1cnc(N)nc1NN	26.5

C10H14OSSi (±0.6 kcal/mol)

isomer	ΔH relative to the lowest isomer listed (kcal/mol)
Cc1ccc(CSC(=O)C[SiH3])cc1	0.0
C=C[C@@H]([SiH3])OC/C=C/c1cccs1	54.1
Cc1ccc(COC(=S)C[SiH3])cc1	14.1
O=C(C[SiH3])SCCc1ccccc1	1.7